# Geometry and vibrations of CC(C)(C)[C@H]1CC[C@H]2c3c[nH]cc3CC[C@@H]21, C15H23N (computed, gas phase, Å, at the energy minimum)

39
C15H23N
H -1.3909 -2.0783 0.6751
C -0.8882 -2.7243 -0.0447
H -1.2397 4.2742 2.6845
N -1.9770 4.1843 0.6829
C 0.7541 -0.9026 -0.7607
H 0.7761 -3.2636 -2.1872
H 0.6990 1.7107 -1.2945
C 1.2794 -2.4870 1.1325
H 1.7419 0.0927 1.7831
C 0.5821 -2.3404 -0.2198
C -1.2055 3.7663 1.7367
C -0.1999 1.3174 -0.7986
H 2.2996 -3.0889 -1.3134
C -0.4887 2.6681 1.3252
H -0.6139 -0.1143 0.7129
H -1.4387 -2.6773 -0.9842
C -1.7664 3.3725 -0.4013
C -0.9674 0.5185 -1.8376
H 0.7874 -1.8906 1.9007
H -2.6031 4.9653 0.7039
C -0.0004 -0.6448 -2.1035
H -0.9582 -3.7478 0.3271
C -0.8478 2.4190 -0.0336
C 1.2374 -3.3139 -1.2012
H -0.0899 1.2082 2.8294
H -0.5160 -1.5301 -2.4694
H -1.2087 1.0810 -2.7395
C 1.2362 0.8445 1.1792
H 2.3235 -2.1751 1.0721
H 1.1458 -4.3396 -0.8405
C 0.4676 1.8048 2.1011
H 1.2561 -3.5291 1.4554
H 1.8280 -0.7665 -0.9316
H -1.9029 0.1581 -1.4023
H -2.2744 3.5446 -1.3335
H 0.7121 -0.3561 -2.8771
H 2.0109 1.3917 0.6330
C 0.2744 0.2297 0.1679
H 1.1662 2.4187 2.6719

Vibrational wavenumbers, cm⁻¹: 34, 69, 108, 120, 174, 210, 236, 245, 256, 272, 278, 297, 330, 359, 360, 394, 404, 424, 450, 466, 502, 514, 551, 620, 631, 652, 672, 710, 739, 779, 820, 841, 871, 907, 918, 932, 946, 950, 956, 962, 968, 1002, 1021, 1032, 1050, 1067, 1076, 1079, 1111, 1130, 1147, 1151, 1180, 1208, 1216, 1226, 1242, 1251, 1266, 1273, 1290, 1300, 1312, 1323, 1330, 1334, 1356, 1360, 1368, 1398, 1399, 1400, 1403, 1415, 1428, 1482, 1485, 1489, 1491, 1493, 1496, 1504, 1507, 1515, 1519, 1526, 1568, 1625, 2962, 2992, 3004, 3013, 3022, 3024, 3025, 3033, 3035, 3056, 3066, 3091, 3093, 3096, 3100, 3102, 3106, 3108, 3111, 3117, 3257, 3262, 3698
Zero-point energy: 9.618 eV
Entropy at 298.15 K (vibrations below 60 cm^-1 counted as 60): 496.7 J/(mol K)
Rotational constants (GHz): 1.156, 0.329, 0.285